Tautomeric equilibria (computed, gas phase, 298.15 K, ±1.4 to 3 kJ/mol)

tautomer A,tautomer B,ΔH (A to B) (kJ/mol),ΔG (A to B) (kJ/mol)
OC=CCc1cccc(-c2ccccc2)c1,O=CCCc1cccc(-c2ccccc2)c1,-35.4,-35.6
C=CC(C=C(O)O)OCC=CP(C)C,C=CC(CC(=O)O)OCC=CP(C)C,-91.6,-95.8
COC(O)C(N)C=O,COC(=O)C(N)CO,-61.9,-62.6
COC(O)=C(N)CO,COC(=O)C(N)CO,-102.1,-101.1
COC(O)C(=N)CO,COC(=O)C(N)CO,-86.3,-86.2
COC(O)C(N)=CO,COC(=O)C(N)CO,-90.8,-89.3
CSCCCC(=N)O,CSCCCC(N)=O,-56.1,-56.7
CSCCC=C(N)O,CSCCCC(N)=O,-104.3,-98.7
N=C(O)C1CCN1,NC(=O)C1CCN1,-50.5,-53.0
NC(O)=C1CCN1,NC(=O)C1CCN1,-118.2,-116.1
CC(O)=NC1CCOC1,CC(=O)NC1CCOC1,-50.3,-58.7
C=C(O)NC1CCOC1,CC(=O)NC1CCOC1,-107.3,-113.7